## Reaction enthalpies from bond strengths, computed (isolated molecules, 298.15 K, bond dissociation enthalpies in kcal/mol, ±0.5 kcal/mol)

C#CCCC(O)C(O)OC(C)=O + S -> CC(=O)S + C#CCCC(O)C(O)O
Broken: C-O in C#CCCC(O)C(O)OC(C)=O 98.8, S-H in S 90.9
Formed: C-S in CC(=O)S 74.1, O-H in C#CCCC(O)C(O)O 106.5
ΔH = 189.7 - 180.6 = 9.1 kcal/mol

OCCc1ccco1 + OO -> Oc1ccco1 + OCCO
Broken: C-C in OCCc1ccco1 113.4, O-O in OO 50.1
Formed: C-O in Oc1ccco1 118.0, C-O in OCCO 95.7
ΔH = 163.5 - 213.7 = -50.2 kcal/mol